Computed isomers (isolated molecules, 298.15 K)

C7H9NO5S (±1 kJ/mol)

isomer: enthalpy above the lowest of these (kJ/mol)
CS(=O)(=O)[C@H]1C(=O)NC(=O)[C@H]1[C@H]1CO1: 25
CS(=O)(=O)[C@H]1C(=O)NC(=O)[C@H]1[C@@H]1CO1: 23
CS(=O)(=O)[C@H]1C(=O)NC(=O)[C@@H]1[C@@H]1CO1: 4
CS(=O)(=O)[C@H]1C(=O)NC(=O)[C@@H]1[C@H]1CO1: 0

C12H14O (±2 kJ/mol)

CC#CCCCOc1ccccc1: 142
CC#CC[C@H](CO)c1ccccc1: 118
C#CC[C@H](O)CCc1ccccc1: 118
CC#C[C@H](CO)Cc1ccccc1: 114
C=CCC[C@H](C=O)c1ccccc1: 40
C=CC[C@H](C=O)Cc1ccccc1: 39
O=CC/C=C\CCc1ccccc1: 34
C=C(C)[C@H](C=O)Cc1ccccc1: 27
C=CCCC(=O)Cc1ccccc1: 16
C=CCC(=O)CCc1ccccc1: 15
CC/C=C/C(=O)Cc1ccccc1: 5
C/C=C/C(=O)CCc1ccccc1: 0

C11H21ClN2OS (±1.1 kJ/mol)

CN(C)[C@]12CCC[C@@H](S)N[C@@]1(Cl)COCC2: 17
CN(C)[C@]12CCC[C@H](S)N[C@]1(Cl)COCC2: 8
CN(C)[C@]12CCC[C@@H](S)N[C@]1(Cl)COCC2: 5
CN(C)[C@]12CCC[C@H](S)N[C@@]1(Cl)COCC2: 0

C5H8O3S (±1.7 kJ/mol)

C[S@](=O)C(=O)CCC=O: 147
COCC(=O)C(=O)SC: 120
C=CCOC(=O)[C@H](O)S: 101
COCC(=O)CC(=O)S: 100
C=C[C@H](O)C(=O)OCS: 95
CC(=O)[C@]1(O)SC[C@@H]1O: 85
COC(=O)[C@H]1OCCS1: 75
CSC(=O)CC(=O)CO: 47
O=C1O[C@H](S)C[C@H]1CO: 20
COC(=O)CCC(=O)S: 0

C6H7ClN2O2 (±2 kJ/mol)

COC(=O)c1cc(CCl)[nH]n1: 17
COc1cc(CO)nc(Cl)n1: 8
CCOc1ncc(Cl)nc1O: 0

C16H22F2O (±1.2 kJ/mol)

CC(C)[C@H]1CCCC[C@]1(Oc1ccccc1)C(F)F: 8
CC(C)[C@H]1CCCC[C@@]1(Oc1ccccc1)C(F)F: 0

C4H8S (±0.6 kJ/mol)

C/C=C\CS: 6
C/C=C/CS: 0

C19H34 (±1.2 kJ/mol)

C[C@H](C1CCCCC1)[C@@H]1CC[C@H]2CCCCC[C@H]2C1: 11
C[C@H](C1CCCCC1)[C@H]1CC[C@H]2CCCCC[C@@H]2C1: 10
C[C@H](C1CCCCC1)[C@H]1CC[C@H]2CCCCC[C@H]2C1: 9
C[C@H](C1CCCCC1)[C@H]1CC[C@@H]2CCCCC[C@H]2C1: 0